Conformers (calculated, isolated molecules, atoms numbered as in the SMILES, hydrogens last, ±0.4 kJ/mol)

CO[C@@]1(CN)SC[C@@H]1C#Cc1ncc(NN)nn1

conformer  shape                                                                                              energy above the lowest (kJ/mol)
1          C1-O2-C3-C4 179°; O2-C3-C4-N5 63°; C3-C4-N5-H24 -56°; C13-C14-N15-N16 -169°; C14-N15-N16-H31 30°   0.00
2          C1-O2-C3-C4 -63°; O2-C3-C4-N5 -48°; C3-C4-N5-H24 47°; C13-C14-N15-N16 168°; C14-N15-N16-H31 84°    0.14
3          C1-O2-C3-C4 -53°; O2-C3-C4-N5 -45°; C3-C4-N5-H24 -72°; C13-C14-N15-N16 -169°; C14-N15-N16-H31 30°  4.19
4          C1-O2-C3-C4 -66°; O2-C3-C4-N5 -178°; C3-C4-N5-H24 -53°; C13-C14-N15-N16 26°; C14-N15-N16-H31 98°   6.60
5          C1-O2-C3-C4 66°; O2-C3-C4-N5 59°; C3-C4-N5-H24 63°; C13-C14-N15-N16 169°; C14-N15-N16-H31 85°      10.02

CC(C)(C)COc1cccc(C2CC2)c1

conformer  shape                                                                        energy above the lowest (kJ/mol)
1          C1-C2-C5-O6 180°; C2-C5-O6-C7 180°; C5-O6-C7-C8 0°; C10-C11-C12-C13 144°     0.00
2          C1-C2-C5-O6 -180°; C2-C5-O6-C7 180°; C5-O6-C7-C8 0°; C10-C11-C12-C13 36°     0.03
3          C1-C2-C5-O6 60°; C2-C5-O6-C7 -178°; C5-O6-C7-C8 177°; C10-C11-C12-C13 -147°  0.15
4          C1-C2-C5-O6 61°; C2-C5-O6-C7 180°; C5-O6-C7-C8 180°; C10-C11-C12-C13 56°     4.28
5          C1-C2-C5-O6 180°; C2-C5-O6-C7 180°; C5-O6-C7-C8 0°; C10-C11-C12-C13 126°     4.46

CS[C@@]1(C)C[C@H](O)[C@@H]1CN

conformer  shape                                                                                                        energy above the lowest (kJ/mol)
1          C1-S2-C3-C4 -65°; C5-C6-O7-H20 -161°; C6-C8-C9-N10 52°; C8-C9-N10-H24 179°; hydrogen bond O7-H···N10 2.22 Å  0.00
2          C1-S2-C3-C4 68°; C5-C6-O7-H20 -161°; C6-C8-C9-N10 52°; C8-C9-N10-H24 179°; hydrogen bond O7-H···N10 2.21 Å   0.63
3          C1-S2-C3-C4 -64°; C5-C6-O7-H20 -59°; C6-C8-C9-N10 -37°; C8-C9-N10-H24 -75°; hydrogen bond O7-H···N10 1.99 Å  1.95
4          C1-S2-C3-C4 63°; C5-C6-O7-H20 -59°; C6-C8-C9-N10 -38°; C8-C9-N10-H24 168°; hydrogen bond O7-H···N10 1.99 Å   2.28
5          C1-S2-C3-C4 -63°; C5-C6-O7-H20 83°; C6-C8-C9-N10 79°; C8-C9-N10-H24 174°; hydrogen bond N10-H···O7 2.27 Å    8.46

CS[C@@]1(C)C[C@H](O)[C@H]1CN

conformer  shape                                                                         energy above the lowest (kJ/mol)
1          C1-S2-C3-C4 -62°; C5-C6-O7-H20 -170°; C6-C8-C9-N10 -61°; C8-C9-N10-H24 170°   0.00
2          C1-S2-C3-C4 -60°; C5-C6-O7-H20 85°; C6-C8-C9-N10 172°; C8-C9-N10-H24 170°     3.97
3          C1-S2-C3-C4 51°; C5-C6-O7-H20 168°; C6-C8-C9-N10 -177°; C8-C9-N10-H24 178°    4.13
4          C1-S2-C3-C4 -62°; C5-C6-O7-H20 -58°; C6-C8-C9-N10 -72°; C8-C9-N10-H24 57°     5.37
5          C1-S2-C3-C4 -166°; C5-C6-O7-H20 -172°; C6-C8-C9-N10 -60°; C8-C9-N10-H24 172°  6.67

CS[C@@H](c1ccccc1)[C@@H]1CO1

conformer  shape                                                    energy above the lowest (kJ/mol)
1          C1-S2-C3-C4 -49°; S2-C3-C4-C5 -77°; S2-C3-C10-C11 26°    0.00
2          C1-S2-C3-C4 176°; S2-C3-C4-C5 -121°; S2-C3-C10-C11 152°  1.08
3          C1-S2-C3-C4 57°; S2-C3-C4-C5 55°; S2-C3-C10-C11 148°     3.51
4          C1-S2-C3-C4 66°; S2-C3-C4-C5 -116°; S2-C3-C10-C11 32°    5.94

CP(C)O[C@@H](C(=O)OC/C=N/O)/C(=N\O)c1cnns1

conformer  shape                                                                                       energy above the lowest (kJ/mol)
1          C1-P2-O4-C5 -165°; P2-O4-C5-C6 138°; O4-C5-C6-O7 -10°; C5-C6-O8-C9 -179°; C6-O8-C9-C10 82°  0.00
2          C1-P2-O4-C5 -45°; P2-O4-C5-C6 104°; O4-C5-C6-O7 -14°; C5-C6-O8-C9 -178°; C6-O8-C9-C10 81°   2.33
3          C1-P2-O4-C5 133°; P2-O4-C5-C6 76°; O4-C5-C6-O7 -5°; C5-C6-O8-C9 178°; C6-O8-C9-C10 -85°     7.10
4          C1-P2-O4-C5 -128°; P2-O4-C5-C6 91°; O4-C5-C6-O7 170°; C5-C6-O8-C9 -180°; C6-O8-C9-C10 78°   9.38
5          C1-P2-O4-C5 134°; P2-O4-C5-C6 169°; O4-C5-C6-O7 8°; C5-C6-O8-C9 -178°; C6-O8-C9-C10 174°    10.93